## Vibrations of O/N=C\c1nc(OC(F)(F)F)ncc1OC(F)(F)F, C7H3F6N3O3, computed (gas phase, harmonic)

Frequencies (harmonic, cm-1): 30, 36, 47, 52, 78, 102, 112, 156, 165, 183, 240, 294, 338, 373, 392, 430, 436, 448, 488, 512, 535, 540, 572, 627, 637, 670, 700, 710, 731, 757, 788, 816, 834, 870, 886, 911, 941, 982, 1002, 1078, 1177, 1220, 1223, 1244, 1248, 1266, 1286, 1303, 1321, 1363, 1378, 1439, 1470, 1535, 1604, 1624, 1646, 3206, 3225, 3412
Zero-point energy: 76.8 kcal/mol
Entropy at 298.15 K (vibrations below 60 cm^-1 counted as 60): 538.8 J/(mol K)
Rotational constants (GHz): 0.601, 0.211, 0.167